## Bonds broken and formed, computed (gas phase, 298.15 K, bond dissociation enthalpies in kJ/mol, ±2 kJ/mol)

COC(=O)CNC(=O)OCCO + water (O) → methanol (CO) + O=C(O)CNC(=O)OCCO
Broken: C-O in COC(=O)CNC(=O)OCCO 373.9, O-H in water (O) 496.4
Formed: C-O in methanol (CO) 384.1, O-H in O=C(O)CNC(=O)OCCO 467.1
ΔH = 870.3 - 851.2 = 19.1 kJ/mol

COC(=O)CNC(=O)OCF + chlorine (ClCl) → O=C(NCCl)OCF + COC(=O)Cl
Broken: C-C in COC(=O)CNC(=O)OCF 366.7, Cl-Cl in chlorine (ClCl) 242.0
Formed: C-Cl in O=C(NCCl)OCF 329.7, C-Cl in COC(=O)Cl 359.7
ΔH = 608.7 - 689.4 = -80.7 kJ/mol

COC(=O)CNC(=O)OCNC(C)=O + water (O) → COC(=O)CNO + CC(=O)NCOC=O
Broken: N-C in COC(=O)CNC(=O)OCNC(C)=O 424.5, O-H in water (O) 496.4
Formed: N-O in COC(=O)CNO 262.5, C-H in CC(=O)NCOC=O 415.8
ΔH = 920.9 - 678.3 = 242.6 kJ/mol